# Bond dissociation enthalpies (computed, isolated molecules, 298.15 K, ±0.5 kcal/mol)

## CC(C)(C)CC(C)(C)C(C)(C)C

bond	radicals formed	bond dissociation enthalpy (kcal/mol)
C-C	C[C](C)CC(C)(C)C + C[C](C)C	71.3
C-C	[CH2]C(C)(C)C + C[C](C)C(C)(C)C	76.6
C-C	C[C](CC(C)(C)C)C(C)(C)C + [CH3]	77.9
C-C	C[C](C)C + [CH2]C(C)(C)C(C)(C)C	78.3
C-C	[CH3] + C[C](C)CC(C)(C)C(C)(C)C	80.9
C-C	C[C](C)C(C)(C)CC(C)(C)C + [CH3]	81.5
C-H	CC(C)(C)[CH]C(C)(C)C(C)(C)C + [H]	96.6
C-H	[CH2]C(C)(CC(C)(C)C)C(C)(C)C + [H]	100.1
C-H	[CH2]C(C)(C)CC(C)(C)C(C)(C)C + [H]	100.7
C-H	[CH2]C(C)(C)C(C)(C)CC(C)(C)C + [H]	101.2

## CC(C)(C)CC(C)(C)C(N)=O

bond	radicals formed	bond dissociation enthalpy (kcal/mol)
C-C	[CH2]C(C)(C)C + C[C](C)C(N)=O	76.7
C-C	C[C](CC(C)(C)C)C(N)=O + [CH3]	76.8
C-C	C[C](C)CC(C)(C)C + N[C]=O	80.2
C-C	C[C](C)C + [CH2]C(C)(C)C(N)=O	82.0
C-C	[CH3] + C[C](C)CC(C)(C)C(N)=O	83.1
C-N	CC(C)(C)CC(C)(C)[C]=O + [NH2]	97.1
C-H	CC(C)(C)[CH]C(C)(C)C(N)=O + [H]	97.2
C-H	[CH2]C(C)(C)CC(C)(C)C(N)=O + [H]	100.6
C-H	[CH2]C(C)(CC(C)(C)C)C(N)=O + [H]	100.6
N-H	CC(C)(C)CC(C)(C)C([NH])=O + [H]	111.2

## CC(C)(C)CC(C)(C)C1CC1

bond	radicals formed	bond dissociation enthalpy (kcal/mol)
C-C	[CH2]C(C)(C)C + C[C](C)C1CC1	78.9
C-C	C[C](CC(C)(C)C)C1CC1 + [CH3]	79.1
C-C	C[C](C)C + [CH2]C(C)(C)C1CC1	81.4
C-C	[CH3] + C[C](C)CC(C)(C)C1CC1	81.8
C-C	C[C](C)CC(C)(C)C + [CH]1CC1	89.5
C-H	CC(C)(C)[CH]C(C)(C)C1CC1 + [H]	98.2
C-H	[CH2]C(C)(CC(C)(C)C)C1CC1 + [H]	100.5
C-H	[CH2]C(C)(C)CC(C)(C)C1CC1 + [H]	101.5
C-H	CC(C)(C)CC(C)(C)[C]1CC1 + [H]	104.3
C-H	CC(C)(C)CC(C)(C)C1[CH]C1 + [H]	108.2

## CC(C)(C)CC(C)(C)CN

bond	radicals formed	bond dissociation enthalpy (kcal/mol)
C-C	C[C](C)CC(C)(C)C + [CH2]N	73.8
C-C	C[C](C)C + [CH2]C(C)(C)CN	80.4
C-C	[CH2]C(C)(C)C + C[C](C)CN	81.1
C-C	[CH3] + C[C](C)CC(C)(C)CN	81.2
C-C	C[C](CN)CC(C)(C)C + [CH3]	81.9
C-N	[CH2]C(C)(C)CC(C)(C)C + [NH2]	84.8
C-H	CC(C)(C)CC(C)(C)[CH]N + [H]	92.2
C-H	CC(C)(C)[CH]C(C)(C)CN + [H]	97.2
N-H	CC(C)(C)CC(C)(C)C[NH] + [H]	98.7
C-H	[CH2]C(C)(CN)CC(C)(C)C + [H]	100.5
C-H	[CH2]C(C)(C)CC(C)(C)CN + [H]	100.8